## Calculated enthalpies of homolysis (isolated molecules, 298.15 K, ±2 kJ/mol)

### C=CCOC(=O)OC

bond: radicals formed, enthalpy of homolysis (kJ/mol)
- C-C: [CH]=C + [CH2]OC(=O)OC, 417.5
- C-O: [CH2]C=C + COC([O])=O, 310.6
- C-O: C=CC[O] + CO[C]=O, 428.4
- C-O: C=CCO[C]=O + C[O], 428.1
- C-O: C=CCOC([O])=O + [CH3], 367.6
- C-H: [CH]=CCOC(=O)OC + [H], 467.9
- C-H: C=[C]COC(=O)OC + [H], 459.5
- C-H: C=C[CH]OC(=O)OC + [H], 348.8
- C-H: [CH2]OC(=O)OCC=C + [H], 417.7

### C#Cc1cc(N)on1

- C-C: [C]#C + Nc1c[c]no1, 589.5
- C-N: C#Cc1c[c]on1 + [NH2], 472.3
- C-H: [C]#Cc1cc(N)on1 + [H], 560.4
- C-H: C#Cc1[c]c(N)on1 + [H], 512.9
- N-H: C#Cc1cc([NH])on1 + [H], 366.1

### CC(Br)c1ccc(Cl)cc1

- C-C: [CH3] + Clc1ccc([CH]Br)cc1, 327.0
- C-Br: C[CH]c1ccc(Cl)cc1 + [Br], 243.1
- C-C: C[CH]Br + Clc1cc[c]cc1, 425.1
- C-Cl: CC(Br)c1cc[c]cc1 + [Cl], 405.9
- C-H: [CH2]C(Br)c1ccc(Cl)cc1 + [H], 416.7
- C-H: C[C](Br)c1ccc(Cl)cc1 + [H], 365.6
- C-H: CC(Br)c1[c]cc(Cl)cc1 + [H], 471.8
- C-H: CC(Br)c1c[c]c(Cl)cc1 + [H], 479.1

### COCCC(C#N)CCl

- C-O: [CH3] + N#CC(CCl)CC[O], 355.3
- C-O: C[O] + [CH2]CC(C#N)CCl, 362.9
- C-C: [CH2]OC + [CH2]C(C#N)CCl, 373.9
- C-C: [CH2]COC + N#C[CH]CCl, 354.6
- C-C: COCC[CH]CCl + [C]#N, 491.4
- C-C: COCC[CH]C#N + [CH2]Cl, 333.7
- C-Cl: [CH2]C(C#N)CCOC + [Cl], 352.4
- C-H: [CH2]OCCC(C#N)CCl + [H], 405.3
- C-H: CO[CH]CC(C#N)CCl + [H], 398.9
- C-H: COC[CH]C(C#N)CCl + [H], 426.8
- C-H: COCC[C](C#N)CCl + [H], 380.9
- C-H: COCCC(C#N)[CH]Cl + [H], 411.2

### CC(C)CCC(C)c1ccccc1

- C-C: [CH3] + C[CH]CCC(C)c1ccccc1, 366.8
- C-C: C[CH]C + [CH2]CC(C)c1ccccc1, 365.9
- C-C: [CH2]C(C)C + [CH2]C(C)c1ccccc1, 374.3
- C-C: [CH2]CC(C)C + C[CH]c1ccccc1, 320.0
- C-C: CC(C)CC[CH]c1ccccc1 + [CH3], 323.5
- C-C: C[CH]CCC(C)C + [c]1ccccc1, 424.5
- C-H: [CH2]C(C)CCC(C)c1ccccc1 + [H], 425.7
- C-H: C[C](C)CCC(C)c1ccccc1 + [H], 402.7
- C-H: CC(C)[CH]CC(C)c1ccccc1 + [H], 414.8
- C-H: CC(C)C[CH]C(C)c1ccccc1 + [H], 411.7
- C-H: C[C](CCC(C)C)c1ccccc1 + [H], 365.0
- C-H: [CH2]C(CCC(C)C)c1ccccc1 + [H], 424.9
- C-H: CC(C)CCC(C)c1[c]cccc1 + [H], 468.3
- C-H: CC(C)CCC(C)c1c[c]ccc1 + [H], 470.2
- C-H: CC(C)CCC(C)c1cc[c]cc1 + [H], 472.2

### CC(=O)NCCOS(=O)(=O)O

- C-C: [CH3] + O=[C]NCCOS(=O)(=O)O, 371.3
- C-N: C[C]=O + [NH]CCOS(=O)(=O)O, 400.5
- C-N: CC([NH])=O + [CH2]COS(=O)(=O)O, 416.0
- C-C: [CH2]NC(C)=O + [CH2]OS(=O)(=O)O, 371.2
- C-O: [CH2]CNC(C)=O + [O]S(=O)(=O)O, 393.8
- O-S: CC(=O)NCC[O] + O=[S](=O)O, 362.2
- O-S: CC(=O)NCCO[S](=O)=O + [OH], 397.9
- C-H: [CH2]C(=O)NCCOS(=O)(=O)O + [H], 415.4
- N-H: CC(=O)[N]CCOS(=O)(=O)O + [H], 444.8
- C-H: CC(=O)N[CH]COS(=O)(=O)O + [H], 383.9
- C-H: CC(=O)NC[CH]OS(=O)(=O)O + [H], 404.1
- O-H: CC(=O)NCCOS([O])(=O)=O + [H], 464.7